# Calculated conformers (gas phase, atoms numbered as in the SMILES, hydrogens last, ±0.4 kJ/mol)

## CCc1c(F)c(C)cc(F)c1NC(=O)c1ccccc1

| conformer | shape | relative energy (kJ/mol) |
| --- | --- | --- |
| 1 | C1-C2-C3-C4 -92°; C9-C11-N12-C13 -113°; C11-N12-C13-O14 -9°; N12-C13-C15-C16 -158° | 0.0 |
| 2 | C1-C2-C3-C4 -91°; C9-C11-N12-C13 -62°; C11-N12-C13-O14 2°; N12-C13-C15-C16 -24° | 5.5 |
| 3 | C1-C2-C3-C4 -67°; C9-C11-N12-C13 121°; C11-N12-C13-O14 169°; N12-C13-C15-C16 -37° | 9.7 |

## CCc1c(F)cnc([N+](=O)[O-])c1SC

| conformer | shape | relative energy (kJ/mol) |
| --- | --- | --- |
| 1 | C1-C2-C3-C4 -88°; N7-C8-N9-O10 -103°; C8-C12-S13-C14 -90° | 0.0 |
| 2 | C1-C2-C3-C4 79°; N7-C8-N9-O10 78°; C8-C12-S13-C14 -87° | 2.0 |
| 3 | C1-C2-C3-C4 -3°; N7-C8-N9-O10 -102°; C8-C12-S13-C14 -90° | 16.5 |

## CCc1c(N(C(=O)c2cc(OC)sn2)P(C)C)cnc2c1CCC2

| conformer | shape | relative energy (kJ/mol) |
| --- | --- | --- |
| 1 | C1-C2-C3-C4 -101°; C3-C4-N5-C6 -109°; C4-N5-C6-O7 -162°; N5-C6-C8-C9 -145°; C9-C10-O11-C12 0° | 0.0 |
| 2 | C1-C2-C3-C4 90°; C3-C4-N5-C6 75°; C4-N5-C6-O7 -173°; N5-C6-C8-C9 -159°; C9-C10-O11-C12 0° | 3.3 |
| 3 | C1-C2-C3-C4 -113°; C3-C4-N5-C6 -93°; C4-N5-C6-O7 -173°; N5-C6-C8-C9 -153°; C9-C10-O11-C12 0° | 4.5 |
| 4 | C1-C2-C3-C4 -124°; C3-C4-N5-C6 -76°; C4-N5-C6-O7 -14°; N5-C6-C8-C9 142°; C9-C10-O11-C12 0° | 4.6 |
| 5 | C1-C2-C3-C4 -126°; C3-C4-N5-C6 -76°; C4-N5-C6-O7 13°; N5-C6-C8-C9 -144°; C9-C10-O11-C12 179° | 5.7 |